**Computed conformers of CC(=O)OC[C@](N)(C#N)OC(C)=O (gas phase, atoms numbered as in the SMILES, hydrogens last, from a machine-learned potential, ±0.004 eV)**

conformer	shape	energy above the lowest (eV)
1	C1-C2-O4-C5 176°; C2-O4-C5-C6 -93°; O4-C5-C6-N7 57°; C5-C6-N7-H19 48°; C5-C6-O10-C11 179°; hydrogen bond N7-H···O13 2.27 Å	0.000
2	C1-C2-O4-C5 -179°; C2-O4-C5-C6 95°; O4-C5-C6-N7 168°; C5-C6-N7-H19 -170°; C5-C6-O10-C11 -69°; hydrogen bond N7-H···O13 2.14 Å	0.028
3	C1-C2-O4-C5 177°; C2-O4-C5-C6 -110°; O4-C5-C6-N7 -57°; C5-C6-N7-H19 53°; C5-C6-O10-C11 178°; hydrogen bond N7-H···O13 2.26 Å	0.038
4	C1-C2-O4-C5 179°; C2-O4-C5-C6 -179°; O4-C5-C6-N7 -55°; C5-C6-N7-H19 178°; C5-C6-O10-C11 178°; hydrogen bond N7-H···O13 2.25 Å	0.038
5	C1-C2-O4-C5 178°; C2-O4-C5-C6 -178°; O4-C5-C6-N7 177°; C5-C6-N7-H19 -180°; C5-C6-O10-C11 179°; hydrogen bond N7-H···O13 2.27 Å	0.078